## Calculated bond dissociation enthalpy by substituent (gas phase, 298.15 K, ±2 kJ/mol)

substituent: molecule; product; bond dissociation enthalpy (kJ/mol)
amino: N#CCNC(=O)OCN; [CH2]C#N + [NH]C(=O)OCN; 351
aminomethyl: N#CCNC(=O)OCCN; [CH2]C#N + [NH]C(=O)OCCN; 356
dimethylamino: CN(C)COC(=O)NCC#N; CN(C)COC([NH])=O + [CH2]C#N; 357
isopropyl: CC(C)COC(=O)NCC#N; CC(C)COC([NH])=O + [CH2]C#N; 357
methyl: CCOC(=O)NCC#N; CCOC([NH])=O + [CH2]C#N; 357
acetyl: CC(=O)COC(=O)NCC#N; CC(=O)COC([NH])=O + [CH2]C#N; 358
formyl: N#CCNC(=O)OCC=O; [CH2]C#N + [NH]C(=O)OCC=O; 358
methoxycarbonyl: COC(=O)COC(=O)NCC#N; COC(=O)COC([NH])=O + [CH2]C#N; 358
carboxy: N#CCNC(=O)OCC(=O)O; [CH2]C#N + [NH]C(=O)OCC(=O)O; 358
cyclopropyl: N#CCNC(=O)OCC1CC1; [CH2]C#N + [NH]C(=O)OCC1CC1; 358
hydroxymethyl: N#CCNC(=O)OCCO; [CH2]C#N + [NH]C(=O)OCCO; 359
chloro: N#CCNC(=O)OCCl; [CH2]C#N + [NH]C(=O)OCCl; 360
methoxy: COCOC(=O)NCC#N; COCOC([NH])=O + [CH2]C#N; 360
trifluoromethyl: N#CCNC(=O)OCC(F)(F)F; [CH2]C#N + [NH]C(=O)OCC(F)(F)F; 360
hydroxy: N#CCNC(=O)OCO; [CH2]C#N + [NH]C(=O)OCO; 360
fluoro: N#CCNC(=O)OCF; [CH2]C#N + [NH]C(=O)OCF; 360
acetamido: CC(=O)NCOC(=O)NCC#N; CC(=O)NCOC([NH])=O + [CH2]C#N; 361
benzyl: N#CCNC(=O)OCCc1ccccc1; [CH2]C#N + [NH]C(=O)OCCc1ccccc1; 361
acetoxy: CC(=O)OCOC(=O)NCC#N; CC(=O)OCOC([NH])=O + [CH2]C#N; 361
methylsulfonyl: CS(=O)(=O)COC(=O)NCC#N; CS(=O)(=O)COC([NH])=O + [CH2]C#N; 362

vinyl: C=CC1CCOCC1; C=C[C]1CCOCC1 + [H]; 350
cyano: N#CC1CCOCC1; N#C[C]1CCOCC1 + [H]; 378
carboxy: O=C(O)C1CCOCC1; O=C(O)[C]1CCOCC1 + [H]; 379
methoxycarbonyl: COC(=O)C1CCOCC1; COC(=O)[C]1CCOCC1 + [H]; 380
phenyl: c1ccc(C2CCOCC2)cc1; c1ccc([C]2CCOCC2)cc1 + [H]; 384
nitro: O=[N+]([O-])C1CCOCC1; O=[N+]([O-])[C]1CCOCC1 + [H]; 386
mercapto: SC1CCOCC1; S[C]1CCOCC1 + [H]; 391
hydroxy: OC1CCOCC1; O[C]1CCOCC1 + [H]; 394
methoxy: COC1CCOCC1; CO[C]1CCOCC1 + [H]; 398
acetamido: CC(=O)NC1CCOCC1; CC(=O)N[C]1CCOCC1 + [H]; 398
methyl: CC1CCOCC1; C[C]1CCOCC1 + [H]; 398
methylsulfonyl: CS(=O)(=O)C1CCOCC1; CS(=O)(=O)[C]1CCOCC1 + [H]; 399
cyclopropyl: C1CC(C2CC2)CCO1; C1C[C](C2CC2)CCO1 + [H]; 403
isopropyl: CC(C)C1CCOCC1; CC(C)[C]1CCOCC1 + [H]; 407
tert-butyl: CC(C)(C)C1CCOCC1; CC(C)(C)[C]1CCOCC1 + [H]; 408
bromo: BrC1CCOCC1; Br[C]1CCOCC1 + [H]; 408
ethyl: CCC1CCOCC1; CC[C]1CCOCC1 + [H]; 408
aminomethyl: NCC1CCOCC1; NC[C]1CCOCC1 + [H]; 408
benzyl: c1ccc(CC2CCOCC2)cc1; c1ccc(C[C]2CCOCC2)cc1 + [H]; 409
trifluoromethyl: FC(F)(F)C1CCOCC1; FC(F)(F)[C]1CCOCC1 + [H]; 417